**Proton affinities (computed, isolated molecules, 298.15 K, ±0.02 eV)**

FC(F)Cc1nnns1

ion formed: atom, proton affinity (eV)
FC(F)Cc1[nH+]nns1: N, 8.674
FC(F)Cc1n[nH+]ns1: N, 8.659
FC(F)Cc1nn[nH+]s1: N, 8.348

FC(F)Nc1cnon1

FC(F)Nc1cno[nH+]1: N, 8.407
FC(F)Nc1c[nH+]on1: N, 8.207
FC(F)[NH2+]c1cnon1: N, 7.734

FC(F)OC1CCS1

FC(F)OC1CC[SH+]1: S, 8.477

FC(F)Oc1ncns1

FC(F)Oc1[nH+]cns1: N, 8.767
FC(F)Oc1nc[nH+]s1: N, 8.631
FC(F)[OH+]c1ncns1: O, 6.592

FC(F)Sc1nnsn1

FC(F)Sc1nsn[nH+]1: N, 8.514
FC(F)Sc1nns[nH+]1: N, 8.124
FC(F)Sc1n[nH+]sn1: N, 8.049
FC(F)[SH+]c1nnsn1: S, 7.314

FC(F)c1ccnnn1

FC(F)c1ccn[nH+]n1: N, 8.820
FC(F)c1cc[nH+]nn1: N, 8.673
FC(F)c1ccnn[nH+]1: N, 8.649

FC(F)c1ccsn1

FC(F)c1ccs[nH+]1: N, 8.803

FC(F)c1cn[nH]c1

FC(F)c1c[nH][nH+]c1: N, 8.941

FC(F)c1cnccn1

FC(F)c1c[nH+]ccn1: N, 8.863
FC(F)c1cncc[nH+]1: N, 8.828

FC(F)c1cncnn1

FC(F)c1cnc[nH+]n1: N, 8.730
FC(F)c1cncn[nH+]1: N, 8.606
FC(F)c1c[nH+]cnn1: N, 8.335